**Computed tautomeric equilibria (gas phase, 298.15 K, from a machine-learned potential, ±0.5 kcal/mol)**

| tautomer A | tautomer B | ΔH (A to B) (kcal/mol) | ΔG (A to B) (kcal/mol) |
| --- | --- | --- | --- |
| NCNS(=O)(=O)C[N+](=O)[O-] | NCNS(=O)(=O)C=[N+]([O-])O | 13.6 | 13.2 |
| NCS(=O)(=O)NCC(=O)O | NCS(=O)(=O)NC=C(O)O | 18.8 | 18.9 |
| NCS(=O)(=O)NC[N+](=O)[O-] | NCS(=O)(=O)NC=[N+]([O-])O | 13.1 | 12.3 |
| O=C(O)CNS(=O)(=O)CC(F)(F)F | O=S(=O)(CC(F)(F)F)NC=C(O)O | 19.2 | 19.7 |